Computed conformers (isolated molecules, atoms numbered as in the SMILES, hydrogens last, from a machine-learned potential, ±0.1 kcal/mol):

CSc1c[nH]c2cc(CN)ccc12

{"conformer": "1", "shape": "C1-S2-C3-C4 -106°; C7-C8-C9-N10 -30°; C8-C9-N10-H22 175°", "relative_energy_kcal_per_mol": 0.00}
{"conformer": "2", "shape": "C1-S2-C3-C4 -105°; C7-C8-C9-N10 30°; C8-C9-N10-H22 67°", "relative_energy_kcal_per_mol": 0.03}
{"conformer": "3", "shape": "C1-S2-C3-C4 -105°; C7-C8-C9-N10 -96°; C8-C9-N10-H22 -59°", "relative_energy_kcal_per_mol": 0.17}
{"conformer": "4", "shape": "C1-S2-C3-C4 -107°; C7-C8-C9-N10 102°; C8-C9-N10-H22 -55°", "relative_energy_kcal_per_mol": 0.17}

CCCC(=O)/N=C\P(C)C

{"conformer": "1", "shape": "C1-C2-C3-C4 -70°; C2-C3-C4-O5 -16°; C3-C4-N6-C7 -107°; N6-C7-P8-C9 -86°", "relative_energy_kcal_per_mol": 0.00}
{"conformer": "2", "shape": "C1-C2-C3-C4 -70°; C2-C3-C4-O5 -11°; C3-C4-N6-C7 105°; N6-C7-P8-C9 -172°", "relative_energy_kcal_per_mol": 0.13}
{"conformer": "3", "shape": "C1-C2-C3-C4 -179°; C2-C3-C4-O5 8°; C3-C4-N6-C7 106°; N6-C7-P8-C9 -172°", "relative_energy_kcal_per_mol": 0.17}

C=C[C@H](OC/C=C\OC)c1ccco1

{"conformer": "1", "shape": "C1-C2-C3-O4 -4°; C2-C3-O4-C5 162°; C3-O4-C5-C6 -73°; O4-C5-C6-C7 113°; C6-C7-O8-C9 178°", "relative_energy_kcal_per_mol": 0.00}
{"conformer": "2", "shape": "C1-C2-C3-O4 -124°; C2-C3-O4-C5 165°; C3-O4-C5-C6 -73°; O4-C5-C6-C7 114°; C6-C7-O8-C9 -178°", "relative_energy_kcal_per_mol": 0.19}
{"conformer": "3", "shape": "C1-C2-C3-O4 3°; C2-C3-O4-C5 176°; C3-O4-C5-C6 -178°; O4-C5-C6-C7 133°; C6-C7-O8-C9 -161°", "relative_energy_kcal_per_mol": 0.98}
{"conformer": "4", "shape": "C1-C2-C3-O4 6°; C2-C3-O4-C5 86°; C3-O4-C5-C6 74°; O4-C5-C6-C7 -111°; C6-C7-O8-C9 -174°", "relative_energy_kcal_per_mol": 1.17}
{"conformer": "5", "shape": "C1-C2-C3-O4 -5°; C2-C3-O4-C5 -79°; C3-O4-C5-C6 165°; O4-C5-C6-C7 -121°; C6-C7-O8-C9 179°", "relative_energy_kcal_per_mol": 1.64}

CC(=O)NNC(=S)Nc1ccc(C(F)(F)F)cc1

{"conformer": "1", "shape": "C1-C2-N4-N5 -175°; C2-N4-N5-C6 161°; N4-N5-C6-S7 5°; N5-C6-N8-C9 3°; C6-N8-C9-C10 -44°", "relative_energy_kcal_per_mol": 0.00}
{"conformer": "2", "shape": "C1-C2-N4-N5 174°; C2-N4-N5-C6 -157°; N4-N5-C6-S7 -6°; N5-C6-N8-C9 -4°; C6-N8-C9-C10 -136°", "relative_energy_kcal_per_mol": 0.03}
{"conformer": "3", "shape": "C1-C2-N4-N5 17°; C2-N4-N5-C6 -91°; N4-N5-C6-S7 162°; N5-C6-N8-C9 179°; C6-N8-C9-C10 19°", "relative_energy_kcal_per_mol": 1.03}
{"conformer": "4", "shape": "C1-C2-N4-N5 17°; C2-N4-N5-C6 -116°; N4-N5-C6-S7 -171°; N5-C6-N8-C9 178°; C6-N8-C9-C10 -176°", "relative_energy_kcal_per_mol": 1.34}
{"conformer": "5", "shape": "C1-C2-N4-N5 -178°; C2-N4-N5-C6 -84°; N4-N5-C6-S7 -136°; N5-C6-N8-C9 -177°; C6-N8-C9-C10 21°; hydrogen bond N8-H···O3 1.90 Å", "relative_energy_kcal_per_mol": 1.96}

C[Si](C)(CCCO)c1ccn(C(=O)O)c1

{"conformer": "1", "shape": "C1-Si2-C4-C5 -166°; Si2-C4-C5-C6 -56°; C4-C5-C6-O7 -56°; C5-C6-O7-H28 83°; C1-Si2-C8-C9 -58°", "relative_energy_kcal_per_mol": 0.00}
{"conformer": "2", "shape": "C1-Si2-C4-C5 -168°; Si2-C4-C5-C6 -56°; C4-C5-C6-O7 -55°; C5-C6-O7-H28 81°; C1-Si2-C8-C9 129°", "relative_energy_kcal_per_mol": 0.60}
{"conformer": "3", "shape": "C1-Si2-C4-C5 -177°; Si2-C4-C5-C6 -179°; C4-C5-C6-O7 61°; C5-C6-O7-H28 66°; C1-Si2-C8-C9 64°", "relative_energy_kcal_per_mol": 1.19}
{"conformer": "4", "shape": "C1-Si2-C4-C5 178°; Si2-C4-C5-C6 -180°; C4-C5-C6-O7 178°; C5-C6-O7-H28 64°; C1-Si2-C8-C9 169°", "relative_energy_kcal_per_mol": 1.28}
{"conformer": "5", "shape": "C1-Si2-C4-C5 63°; Si2-C4-C5-C6 -174°; C4-C5-C6-O7 -62°; C5-C6-O7-H28 64°; C1-Si2-C8-C9 -56°", "relative_energy_kcal_per_mol": 1.51}

C=C/C=C/c1cc(OC(F)(F)F)sc1N

{"conformer": "1", "shape": "C1-C2-C3-C4 -179°; C3-C4-C5-C6 11°; C6-C7-O8-C9 -96°; C7-O8-C9-F10 -61°; S13-C14-N15-H22 23°", "relative_energy_kcal_per_mol": 0.00}
{"conformer": "2", "shape": "C1-C2-C3-C4 -178°; C3-C4-C5-C6 -153°; C6-C7-O8-C9 -90°; C7-O8-C9-F10 -179°; S13-C14-N15-H22 -30°", "relative_energy_kcal_per_mol": 0.22}
{"conformer": "3", "shape": "C1-C2-C3-C4 179°; C3-C4-C5-C6 -5°; C6-C7-O8-C9 -16°; C7-O8-C9-F10 -57°; S13-C14-N15-H22 78°", "relative_energy_kcal_per_mol": 1.05}
{"conformer": "4", "shape": "C1-C2-C3-C4 179°; C3-C4-C5-C6 145°; C6-C7-O8-C9 -82°; C7-O8-C9-F10 62°; S13-C14-N15-H22 -58°", "relative_energy_kcal_per_mol": 1.79}
{"conformer": "5", "shape": "C1-C2-C3-C4 179°; C3-C4-C5-C6 151°; C6-C7-O8-C9 -3°; C7-O8-C9-F10 -59°; S13-C14-N15-H22 36°", "relative_energy_kcal_per_mol": 1.85}